Computed reaction enthalpies from bond strengths (gas phase, 298.15 K, bond dissociation enthalpies in kJ/mol, from a machine-learned potential, ±2 kJ/mol)

CC(C)(C)CC(=O)NO + chlorine, ClCl → CC(C)(Cl)CC(=O)NO + chloromethane, CCl: ΔH -98.4 kJ/mol
  broken: C-C in CC(C)(C)CC(=O)NO 364.8, Cl-Cl in chlorine, ClCl 242.0
  formed: C-Cl in CC(C)(Cl)CC(=O)NO 355.5, C-Cl in chloromethane, CCl 349.7

NS(=O)(=O)c1ncns1 + hydrogen chloride, Cl → NS(=O)(=O)c1nc(Cl)ns1 + hydrogen, [H][H]: ΔH 71.4 kJ/mol
  broken: C-H in NS(=O)(=O)c1ncns1 479.1, Cl-H in hydrogen chloride, Cl 431.1
  formed: C-Cl in NS(=O)(=O)c1nc(Cl)ns1 403.4, H-H in hydrogen, [H][H] 435.4

CCC(Br)C#N + hydrogen fluoride, F → N#CC(Br)CCF + hydrogen, [H][H]: ΔH 90.3 kJ/mol
  broken: C-H in CCC(Br)C#N 427.1, F-H in hydrogen fluoride, F 570.3
  formed: C-F in N#CC(Br)CCF 471.7, H-H in hydrogen, [H][H] 435.4

CON1CCC(O)CC1 + chlorine, ClCl → hydrogen chloride, Cl + OC1CCN(OCCl)CC1: ΔH -136.8 kJ/mol
  broken: H-C in CON1CCC(O)CC1 403.9, Cl-Cl in chlorine, ClCl 242.0
  formed: H-Cl in hydrogen chloride, Cl 431.1, C-Cl in OC1CCN(OCCl)CC1 351.6

C#CCCCCC(C)C + bromine, BrBr → C#CCCCCC(C)Br + bromomethane, CBr: ΔH -32.4 kJ/mol
  broken: C-C in C#CCCCCC(C)C 369.8, Br-Br in bromine, BrBr 192.5
  formed: C-Br in C#CCCCCC(C)Br 301.2, C-Br in bromomethane, CBr 293.5